# Computed geometry (isolated molecules, Å, at the energy minimum)

28
C10H15NO2
C -0.7601 -1.4437 0.5732
H -4.0788 -3.3210 1.2520
H 3.0465 2.6920 0.8489
C -3.1644 -1.4809 0.6337
H 1.3325 3.0009 0.6088
C -0.7413 -2.7723 1.0026
O 0.4660 -0.8793 0.3824
H -0.5877 -0.1252 -1.7933
C 1.9180 0.9475 0.3567
H 0.7556 2.3329 -1.9335
O -0.0600 1.8087 -2.0263
C 0.2634 0.5164 -1.5730
H -4.1045 -0.9703 0.4778
H -1.9005 -4.4696 1.5778
H 0.2155 -3.2558 1.1375
C 0.5357 0.4737 -0.0708
C -1.9772 -0.7935 0.3829
H -2.0220 0.2255 0.0306
H 3.2152 2.3962 -1.5456
H 1.1319 0.1039 -2.0994
N 2.3846 2.8404 -1.1748
H 2.5407 3.8382 -1.2339
H 2.0324 0.6733 1.4060
C -1.9290 -3.4409 1.2469
C 2.1852 2.4397 0.2245
H 2.6736 0.3827 -0.1974
H -0.2190 1.0786 0.4404
C -3.1523 -2.7982 1.0653

Structure: NCC[C@@H](CO)Oc1ccccc1

27
C10H14FNO
C 1.0595 0.8103 -1.3124
C 0.2687 1.5412 2.9056
H 1.3086 -1.5314 3.8870
C 0.1284 1.3015 1.5441
O 1.4182 0.3256 -2.5901
H 1.0708 -1.9407 1.4432
N -0.8353 -1.3650 -2.9973
C -1.5595 -0.2765 -2.3327
C 0.8405 -0.9650 1.8507
H 1.9838 1.0521 -0.7864
H -1.2456 0.6558 -2.8045
C 0.9797 -0.7498 3.2185
H -1.1174 -1.4435 -3.9651
H 0.6979 -1.1826 -0.6977
F 0.8273 0.7283 5.0372
H -0.2040 2.1078 0.9035
H -1.6906 -1.0958 -0.3500
C -1.2346 -0.2343 -0.8469
H 0.0561 2.5078 3.3376
C 0.6915 0.5048 3.7183
C 0.2608 -0.2036 -0.4853
H -1.0462 -2.2514 -2.5568
C 0.4148 0.0490 0.9950
H 0.8026 -0.3850 -2.8332
H 0.4854 1.7420 -1.4071
H -1.7169 0.6501 -0.4242
H -2.6443 -0.3516 -2.4508

Structure: NCC[C@@H](CO)c1ccc(F)cc1

24
C8H13NO2
H -2.1592 -1.5370 -0.7210
H -2.3104 1.9645 -1.3359
O 2.1406 -0.0030 -0.1563
O -1.7488 -2.0210 0.0182
C 3.2384 0.4143 1.7415
H -0.3067 1.8621 -0.2225
H 0.0927 -1.7900 -0.9150
H -0.8009 -0.0006 1.3689
H -0.0639 0.7067 -1.5100
C 1.8368 0.3208 2.0279
C 1.2160 0.0681 0.8478
H -2.6946 0.8935 0.0069
C -0.2059 -0.1564 0.4650
C -2.1114 0.9765 -0.9111
H 4.2000 0.1883 -0.2602
H 4.0391 0.6067 2.4326
C -0.6251 0.8833 -0.5873
H -2.0692 -0.0153 -2.7022
H -3.5341 -0.0235 -2.0029
C 3.3609 0.2111 0.4096
C -0.4002 -1.6221 0.0500
N -2.5436 -0.0999 -1.8124
H 1.3527 0.4265 2.9825
H 0.0968 -2.2537 0.7856

Structure: NCC[C@@H](CO)c1ccco1

20
C4H13NOSi
H 1.1614 0.9493 -1.1444
C 0.9412 -0.0335 1.6050
C 0.7915 -0.6666 0.2236
H 1.6947 -0.5814 2.1778
H -1.1133 -1.7073 -2.1927
H -0.3144 0.6110 3.1037
H 1.1457 -1.3893 -2.9135
N -0.3571 0.0002 2.2985
H -1.7353 0.2116 0.8745
H -0.5208 1.8968 0.2841
O -1.9661 0.4608 -0.0340
H 1.2976 0.9927 1.5082
H -1.1688 1.7799 -1.3446
C -0.8451 1.1893 -0.4867
H -0.5312 0.2215 -3.5164
C 0.3244 0.2857 -0.8915
H 0.0929 -1.5041 0.3158
H 1.7482 -1.1010 -0.0729
Si -0.0743 -0.6919 -2.4479
H -0.5712 -0.9235 2.6534

Structure: NCC[C@@H]([SiH3])CO

31
C11H17NO2
C 1.7796 -0.9177 -0.3254
H -0.8225 -0.1738 1.6888
H 3.3801 0.4096 3.5818
C 0.4503 -0.7215 0.0423
C -1.6455 0.2272 -1.0214
H -2.7654 2.4457 -2.2147
C -0.6731 -0.9494 -0.9416
H -2.2076 -2.4146 -1.3298
N 3.5898 -0.2149 2.8211
H -0.2243 -1.1013 -1.9280
H 4.4843 -0.0002 2.4130
H -1.9150 -2.1046 0.3849
H -1.4410 3.5774 -1.8878
H -2.4392 -0.0225 -1.7321
H 1.0011 0.1421 3.2888
C 0.1960 -0.3406 1.3625
H -0.1815 1.7833 -0.7512
C 2.5559 -0.3463 1.8897
H -0.5185 1.3991 -2.4334
H -3.0770 3.6406 -0.2479
H 2.0076 -1.2165 -1.3408
H -2.1312 0.3767 -0.0557
C -1.4298 -2.2280 -0.5903
H 3.8442 -0.8957 0.2634
O -2.4651 2.9048 -0.2128
C 1.2259 -0.1546 2.2722
C 2.8209 -0.7348 0.5777
H 0.1332 -3.2028 -0.0033
C -1.9511 2.6825 -1.5218
O -0.6018 -3.3756 -0.5982
C -0.9794 1.5264 -1.4502

Structure: Nc1ccc([C@@H](CO)CCCO)cc1

28
C10H12F3NO2
C 2.4335 -1.8000 0.3507
F -3.0754 2.6579 2.1895
H -2.0156 0.9264 -0.0886
F -3.6590 2.7057 0.1264
H -0.1999 2.7084 -1.5521
H 2.9127 -4.3204 0.6640
C 0.1270 1.1973 -0.0454
H 0.8126 1.8291 0.5253
H 3.4835 -1.9779 0.5440
C -0.2476 -1.3207 -0.1466
H 1.3837 -4.8934 0.3544
H -1.3106 0.9457 1.5503
C 0.1601 1.6835 -1.4984
H -0.4527 -3.4520 -0.2629
C -2.7314 3.1399 0.9872
C 0.6019 -0.2311 0.0566
F -2.7993 4.4588 1.0368
C 1.9485 -0.5017 0.3057
C -1.2557 1.3733 0.5504
H 1.1916 1.6587 -1.8588
O -1.4923 2.7932 0.6311
C 1.5756 -2.8836 0.1485
C 0.2280 -2.6261 -0.1012
O -0.6889 0.9239 -2.3392
N 2.0676 -4.1888 0.1341
H -0.3297 0.0345 -2.3908
H -1.2997 -1.1621 -0.3423
H 2.6318 0.3218 0.4713

Structure: Nc1ccc([C@@H](CO)COC(F)(F)F)cc1